## Bond lengths and angles, calculated (isolated molecules, atoms numbered as in the SMILES, hydrogens last)

### COC[C@H]1C(=O)NC(=O)[C@@H]1[S@](C)=O

bond: length (Å)
C1-O2: 1.412
O2-C3: 1.409
C3-C4: 1.515
C4-C5: 1.521
C5=O6: 1.202
C5-N7: 1.387
N7-C8: 1.381
C8=O9: 1.205
C8-C10: 1.513
C10-S11: 1.838
S11-C12: 1.798
S11=O13: 1.482
C10-C4: 1.525

angle: value (degrees)
C1-O2-C3: 111.8
O2-C3-C4: 107.3
C3-C4-C5: 110.0
C3-C4-C10: 113.6
C5-C4-C10: 104.5
C4-C5-O6: 127.3
C4-C5-N7: 107.6
O6-C5-N7: 125.1
C5-N7-C8: 114.6
N7-C8-O9: 125.6
N7-C8-C10: 106.9
O9-C8-C10: 127.4
C8-C10-S11: 111.4
C8-C10-C4: 106.3

### COC[C@H]1C(=O)NC(=O)[C@@H]1[S@@](C)=O

bond: length (Å)
C1-O2: 1.412
O2-C3: 1.410
C3-C4: 1.513
C4-C5: 1.522
C5=O6: 1.202
C5-N7: 1.387
N7-C8: 1.377
C8=O9: 1.207
C8-C10: 1.519
C10-S11: 1.825
S11-C12: 1.789
S11=O13: 1.482
C10-C4: 1.530

angle: value (degrees)
C1-O2-C3: 111.7
O2-C3-C4: 107.3
C3-C4-C5: 110.7
C3-C4-C10: 113.8
C5-C4-C10: 104.6
C4-C5-O6: 127.3
C4-C5-N7: 107.5
O6-C5-N7: 125.2
C5-N7-C8: 114.7
N7-C8-O9: 125.4
N7-C8-C10: 107.2
O9-C8-C10: 127.4
C8-C10-S11: 111.6
C8-C10-C4: 105.7

### NC[C@H]1O[C@H]1F

bond: length (Å)
N1-C2: 1.461
C2-C3: 1.495
C3-O4: 1.464
O4-C5: 1.381
C5-F6: 1.356
C5-C3: 1.453

angle: value (degrees)
N1-C2-C3: 108.5
C2-C3-O4: 115.1
C2-C3-C5: 122.0
O4-C3-C5: 56.5
C3-O4-C5: 61.3
O4-C5-F6: 115.4
O4-C5-C3: 62.1
F6-C5-C3: 119.3

### O=C(O)COC(=O)CS

bond: length (Å)
O1=C2: 1.198
C2-O3: 1.344
C2-C4: 1.512
C4-O5: 1.415
O5-C6: 1.351
C6=O7: 1.200
C6-C8: 1.504
C8-S9: 1.803

angle: value (degrees)
O1-C2-O3: 124.4
O1-C2-C4: 125.5
O3-C2-C4: 110.1
C2-C4-O5: 110.5
C4-O5-C6: 114.1
O5-C6-O7: 123.5
O5-C6-C8: 110.3
O7-C6-C8: 126.2
C6-C8-S9: 113.4

### C#C/C(C)=C/[S@](C)=O

bond: length (Å)
C1#C2: 1.207
C2-C3: 1.432
C3-C4: 1.503
C3=C5: 1.343
C5-S6: 1.772
S6-C7: 1.798
S6=O8: 1.481

angle: value (degrees)
C1-C2-C3: 177.8
C2-C3-C4: 115.9
C2-C3-C5: 118.8
C4-C3-C5: 125.3
C3-C5-S6: 124.0
C5-S6-C7: 95.4
C5-S6-O8: 106.4
C7-S6-O8: 106.3